Conformers (computed, gas phase, atoms numbered as in the SMILES, hydrogens last, ±0.1 kcal/mol)

CO[C@@]12CCCC[C@@H]1OCC[C@@H]1SCCC[C@H]12:

conformer: shape | ΔE (kcal/mol)
1: C1-O2-C3-C4 -170°; O2 on C3 axial; C17 on C3 equatorial; O9 on C8 axial; C11 on C12 equatorial; C3 on C17 equatorial | 0.00
2: C1-O2-C3-C4 38° | 2.62
3: C1-O2-C3-C4 53°; O2 on C3 axial; C17 on C3 equatorial; O9 on C8 axial; C11 on C12 equatorial; C3 on C17 equatorial | 4.53
4: C1-O2-C3-C4 -76° | 5.34

CO[C@@]12CCCC[C@H]1OCC[C@@H]1SCCC[C@H]12:

1: C1-O2-C3-C4 66° | 0.00
2: C1-O2-C3-C4 176° | 0.24
3: C1-O2-C3-C4 -177° | 0.26
4: C1-O2-C3-C4 -171° | 0.34
5: C1-O2-C3-C4 -59° | 1.45

CO[C@@]12CCCC[C@@H]1SCOC2:

1: C1-O2-C3-C4 -179° | 0.00
2: C1-O2-C3-C4 50° | 0.81
3: C1-O2-C3-C4 47° | 2.78
4: C1-O2-C3-C4 80° | 3.33
5: C1-O2-C3-C4 -70° | 4.63

CO[C@@]12CCCCC[C@]1(S(C)(=O)=O)CCC2:

1: C1-O2-C3-C4 71°; C8-C9-S10-C11 55° | 0.00
2: C1-O2-C3-C4 43°; C8-C9-S10-C11 -163° | 0.80
3: C1-O2-C3-C4 48°; C8-C9-S10-C11 -159° | 1.27
4: C1-O2-C3-C4 51°; C8-C9-S10-C11 84° | 3.06
5: C1-O2-C3-C4 52°; C8-C9-S10-C11 -157° | 3.26